Isomers of C11H14O, calculated (isolated molecules, 298.15 K, ±0.9 kJ/mol):

| isomer | ΔH relative to the lowest isomer listed (kJ/mol) |
| --- | --- |
| C#CC[C@H]1C=C[C@@H](COC)C=C1 | 0.0 |
| C#CC[C@H]1C=C[C@H](COC)C=C1 | 0.0 |